Conformers (calculated, isolated molecules, atoms numbered as in the SMILES, hydrogens last, from a machine-learned potential, ±0.4 kJ/mol)

O=[N+]([O-])CCCc1ccccc1:

conformer: shape | ΔE (kJ/mol)
1: O1-N2-C4-C5 62°; N2-C4-C5-C6 64°; C4-C5-C6-C7 65°; C5-C6-C7-C8 79° | 0.00
2: O1-N2-C4-C5 56°; N2-C4-C5-C6 61°; C4-C5-C6-C7 -179°; C5-C6-C7-C8 -98° | 3.78
3: O1-N2-C4-C5 93°; N2-C4-C5-C6 -179°; C4-C5-C6-C7 -60°; C5-C6-C7-C8 -69° | 4.95
4: O1-N2-C4-C5 -89°; N2-C4-C5-C6 180°; C4-C5-C6-C7 -179°; C5-C6-C7-C8 87° | 6.77
5: O1-N2-C4-C5 41°; N2-C4-C5-C6 78°; C4-C5-C6-C7 -65°; C5-C6-C7-C8 102° | 8.84

O=[N+]([O-])CCc1ccco1:

1: O1-N2-C4-C5 130°; N2-C4-C5-C6 -64°; C4-C5-C6-C7 106° | 0.00
2: O1-N2-C4-C5 -89°; N2-C4-C5-C6 -179°; C4-C5-C6-C7 115° | 2.14
3: O1-N2-C4-C5 47°; N2-C4-C5-C6 179°; C4-C5-C6-C7 113° | 2.34
4: O1-N2-C4-C5 53°; N2-C4-C5-C6 70°; C4-C5-C6-C7 112° | 4.61

O=[N+]([O-])NCCc1ccccc1:

1: O1-N2-N4-C5 154°; N2-N4-C5-C6 -65°; N4-C5-C6-C7 -57°; C5-C6-C7-C8 -83° | 0.00
2: O1-N2-N4-C5 -158°; N2-N4-C5-C6 174°; N4-C5-C6-C7 -61°; C5-C6-C7-C8 -73° | 4.45
3: O1-N2-N4-C5 -156°; N2-N4-C5-C6 66°; N4-C5-C6-C7 -179°; C5-C6-C7-C8 84° | 6.01
4: O1-N2-N4-C5 -22°; N2-N4-C5-C6 89°; N4-C5-C6-C7 179°; C5-C6-C7-C8 83° | 8.31
5: O1-N2-N4-C5 29°; N2-N4-C5-C6 86°; N4-C5-C6-C7 -62°; C5-C6-C7-C8 93° | 10.17